**Computed heats of reaction (gas phase, 298.15 K, machine-learned potential, ±0.7 kcal/mol)**

reaction: ΔH (kcal/mol)
c1cnc2cc[nH]c2c1 + ClCl → Clc1ccc2[nH]ccc2n1 + Cl: -31.0
c1cnc2cc[nH]c2c1 + O[N+](=O)[O-] → O=[N+]([O-])c1cc2ncccc2[nH]1 + O: -28.9
c1cnc2cc[nH]c2c1 + ClCl → Clc1c[nH]c2cccnc12 + Cl: -25.9
c1cnc2cc[nH]c2c1 + O[N+](=O)[O-] → O=[N+]([O-])c1ccnc2cc[nH]c12 + O: -31.8
c1cnc2cncc(CSc3ccncn3)c2c1 + ClCl → Clc1cnc2cncc(CSc3ccncn3)c2c1 + Cl: -28.1
c1cnc2cncc(CSc3ccncn3)c2c1 + C → CSc1ccncn1 + Cc1cncc2ncccc12: 2.5
c1cnc2cncc(CSc3ccncn3)c2c1 + O[N+](=O)[O-] → O=[N+]([O-])c1cncnc1SCc1cncc2ncccc12 + O: -24.4
c1cnc2cncc(CSc3ccncn3)c2c1 + ClCl → ClC(Sc1ccncn1)c1cncc2ncccc12 + Cl: -25.7
c1cnc2cncc(CSc3ccncn3)c2c1 + O[N+](=O)[O-] → O=[N+]([O-])c1ccc2c(CSc3ccncn3)cncc2n1 + O: -28.0
c1cnc2cncc(CSc3ccncn3)c2c1 + ClCl → Clc1nccc(SCc2cncc3ncccc23)n1 + Cl: -30.2
c1cnc2cncc(CSc3ccncn3)c2c1 + OO → O=S(Cc1cncc2ncccc12)c1ccncn1 + O: -48.4
c1cnc2cnoc2c1 + ClCl → Clc1cnc2cnoc2c1 + Cl: -27.5
c1cnc2cnoc2c1 + ClCl → Clc1noc2cccnc12 + Cl: -25.4
c1cnc2cnoc2c1 + O[N+](=O)[O-] → O=[N+]([O-])c1cnc2cnoc2c1 + O: -26.3
c1cnc2cnoc2c1 + O[N+](=O)[O-] → O=[N+]([O-])c1noc2cccnc12 + O: -17.2
c1cnc2cnsc2c1 + O[N+](=O)[O-] → O=[N+]([O-])c1nsc2cccnc12 + O: -21.1
c1cnc2cnsc2c1 + ClCl → Clc1nsc2cccnc12 + Cl: -28.1
c1cnc2cnsc2c1 + ClCl → Clc1ccc2sncc2n1 + Cl: -30.2
c1cnc2cnsc2c1 + O[N+](=O)[O-] → O=[N+]([O-])c1ccc2sncc2n1 + O: -27.6
c1cnc2cocc2n1 + O[N+](=O)[O-] → O=[N+]([O-])c1occ2nccnc12 + O: -22.1
c1cnc2cocc2n1 + O[N+](=O)[O-] → O=[N+]([O-])c1cnc2cocc2n1 + O: -26.3
c1cnc2cocc2n1 + ClCl → Clc1occ2nccnc12 + Cl: -25.7
c1cnc2cocc2n1 + ClCl → Clc1cnc2cocc2n1 + Cl: -30.8
c1cnc2cscc2n1 + ClCl → Clc1cnc2cscc2n1 + Cl: -30.9
c1cnc2cscc2n1 + O[N+](=O)[O-] → O=[N+]([O-])c1scc2nccnc12 + O: -21.9
c1cnc2cscc2n1 + ClCl → Clc1scc2nccnc12 + Cl: -24.1
c1cnc2cscc2n1 + O[N+](=O)[O-] → O=[N+]([O-])c1cnc2cscc2n1 + O: -26.8